**Bonds broken and formed (computed, gas phase, 298.15 K, bond dissociation enthalpies in kJ/mol, from a machine-learned potential, ±2 kJ/mol)**

OCC=Cc1ccncc1 + F (hydrogen fluoride) -> OCF + C=Cc1ccncc1: ΔH 27.0 kJ/mol
  broken: C-C in OCC=Cc1ccncc1 409.3, F-H in F (hydrogen fluoride) 570.3
  formed: C-F in OCF 487.8, C-H in C=Cc1ccncc1 464.8

OCCC=CC1CC1 + C (methane) -> CC(O)CC=CC1CC1 + [H][H] (hydrogen): ΔH 40.5 kJ/mol
  broken: C-H in OCCC=CC1CC1 399.3, C-H in C (methane) 438.0
  formed: C-C in CC(O)CC=CC1CC1 361.4, H-H in [H][H] (hydrogen) 435.4